# Reaction enthalpies from bond strengths (computed, gas phase, 298.15 K, bond dissociation enthalpies in kJ/mol, ±2 kJ/mol)

CC(C)C(C)N=[N+]=[N-] + Cl -> CC(N=[N+]=[N-])C(C)(C)Cl + [H][H]; broken C-H in CC(C)C(C)N=[N+]=[N-] 409, Cl-H in Cl 431; formed C-Cl in CC(N=[N+]=[N-])C(C)(C)Cl 355, H-H in [H][H] 435; ΔH 840 - 790 = 50 kJ/mol